Geometry, computed (gas phase, Å, at the energy minimum)

10
C2H4N4
N -0.116 -0.026 1.064
H 0.852 1.607 -1.541
C 0.209 0.307 -0.198
N -0.083 -0.678 -1.020
H 0.447 2.308 -0.086
N -0.642 -1.286 1.094
C -0.593 -1.622 -0.175
H -0.943 -2.580 -0.515
N 0.825 1.493 -0.540
H 0.044 0.476 1.917

Structure: Nc1ncn[nH]1

17
C6H4F3N3O
N -0.265 1.378 -1.408
C -2.116 1.053 0.087
H 1.854 -1.962 1.103
F -2.918 -0.021 0.039
C -0.473 -1.032 1.462
F -2.110 1.485 1.357
H -1.484 -0.793 1.808
O 0.176 -1.888 2.040
N 1.790 0.170 -1.282
C 1.332 -0.520 -0.219
C -0.706 0.694 -0.364
H 1.352 1.617 -2.656
C 0.030 -0.285 0.304
C 0.976 1.065 -1.804
F -2.658 1.995 -0.657
H 3.062 -1.533 -0.116
N 2.159 -1.424 0.307

Structure: Nc1ncnc(C(F)(F)F)c1C=O

30
C9H14N4O3
H 0.435 0.623 -2.767
H -2.997 2.878 0.473
C 0.813 -0.594 -0.539
C -2.308 2.697 -0.358
H -1.701 -0.235 -2.154
N 2.308 -2.822 1.925
H -2.659 3.281 -1.209
C 1.363 -0.957 0.700
N 0.563 -1.448 -1.520
C -2.313 1.217 -0.698
C -0.069 1.122 -1.943
H 2.139 -2.362 2.805
H -3.354 0.904 -0.804
H 2.353 -3.826 1.938
C 1.698 0.114 1.642
N 1.429 -3.200 -0.154
H -1.980 1.365 -2.822
H -1.914 0.656 0.153
H -0.584 2.581 0.535
H 0.706 -3.427 -2.051
O -1.021 3.209 -0.045
O 0.535 0.704 -0.700
C -1.560 0.828 -1.967
O 0.926 -0.957 3.445
N 1.545 0.191 2.911
H 0.827 -0.717 4.369
C 1.675 -2.319 0.838
C 0.898 -2.715 -1.258
H 2.121 1.019 1.225
H 0.123 2.189 -1.969

Structure: Nc1ncnc(OCCCCO)c1/C=N\O

16
C5H6N4O
N -0.174 2.053 -1.628
H -2.203 2.378 -1.699
H -0.746 -1.503 1.401
N -1.290 -0.671 1.240
C 0.757 1.306 -1.034
C 1.643 -0.378 0.491
H 2.523 0.226 0.677
N 1.835 -1.606 0.795
H 1.052 -3.291 0.707
O 0.725 -2.414 0.495
H 1.785 1.505 -1.315
C -1.420 1.792 -1.236
C -0.870 0.154 0.250
N -1.816 0.902 -0.336
H -2.290 -0.762 1.296
C 0.490 0.309 -0.104

Structure: Nc1ncncc1/C=N\O

19
C6H5N7O
N -1.716 2.679 0.711
H -0.484 2.789 -1.420
C 1.461 -1.761 -0.811
H 1.442 -1.997 -3.062
N 2.083 -2.457 0.104
N 0.675 -0.640 -0.556
H 0.253 1.186 -1.333
C -0.787 0.507 0.963
H -2.923 3.178 2.299
N -0.336 1.911 -0.955
C 0.027 -0.625 0.554
N -1.407 0.339 2.126
C -2.288 2.411 1.878
C -0.940 1.711 0.219
O 2.758 -3.430 -0.573
C 1.769 -2.308 -2.085
N 2.552 -3.332 -1.925
H 0.043 -1.460 1.254
N -2.180 1.300 2.612

Structure: Nc1ncnnc1/C=N/c1cnon1

19
C6H5N7O
N -2.234 0.737 -0.125
N -0.397 1.568 0.954
H -3.865 -0.165 -0.996
C -0.650 -0.845 0.645
C -2.925 -0.338 -0.490
C 0.620 -1.291 1.268
H 1.317 -1.080 -1.957
H 0.572 1.510 1.211
N 2.568 1.136 0.090
C 1.749 -0.232 -1.455
C 2.008 -0.032 -0.068
N 1.806 -0.908 0.996
N -2.608 -1.615 -0.294
H 0.515 -2.062 2.025
H -0.754 2.469 0.689
O 2.643 1.677 -1.168
C -1.069 0.503 0.478
N -1.442 -1.851 0.303
N 2.146 0.819 -2.107

Structure: Nc1ncnnc1/C=N\c1cnon1